Bonds broken and formed, calculated (isolated molecules, 298.15 K, bond dissociation enthalpies in kcal/mol, from a machine-learned potential, ±0.6 kcal/mol):

CC(C)c1cccc(NC(=O)CC#N)c1 + chlorine, ClCl → hydrogen chloride, Cl + CC(C)c1cc(Cl)cc(NC(=O)CC#N)c1
Broken: H-C in CC(C)c1cccc(NC(=O)CC#N)c1 112.8, Cl-Cl in chlorine, ClCl 57.8
Formed: H-Cl in hydrogen chloride, Cl 103.0, C-Cl in CC(C)c1cc(Cl)cc(NC(=O)CC#N)c1 96.8
ΔH = 170.6 - 199.8 = -29.2 kcal/mol